Geometry of C#C[C@@H](SC)n1cc(/C(Br)=N/O)cn1, C8H8BrN3OS, calculated (isolated molecules, Å, at the energy minimum)

22
C8H8BrN3OS
C -3.4320 0.7487 -0.9754
C -2.5710 -0.0833 -1.1041
C -1.5064 -1.0620 -1.2891
S -0.7428 -0.9285 -2.9370
C -0.2239 0.7932 -2.9031
N -0.5450 -0.9798 -0.2080
C -0.1466 0.1157 0.4744
C 0.8884 -0.2912 1.2914
C 1.6430 0.5068 2.2391
Br 1.2397 2.3572 2.3274
N 2.5355 -0.0373 2.9654
O 3.1820 0.8425 3.8174
C 1.0401 -1.6709 1.0130
N 0.1740 -2.0783 0.0998
H -4.2066 1.4657 -0.8564
H -1.9086 -2.0734 -1.2641
H -1.0769 1.4521 -2.7565
H 0.5274 0.9597 -2.1342
H 0.2182 0.9896 -3.8768
H -0.6268 1.0695 0.3517
H 3.8016 0.2670 4.2732
H 1.7366 -2.3630 1.4518

Rotational constants (GHz): 0.859, 0.240, 0.214